**Conformers of COP(=O)(OC)[C@H]1C[C@H](CN)CO1, calculated (gas phase, atoms numbered as in the SMILES, hydrogens last, ±0.4 kJ/mol)**

conformer	shape	energy above the lowest (kJ/mol)
1	C1-O2-P3-O4 -36°; O2-P3-O5-C6 76°; O2-P3-C7-C8 -174°; C8-C9-C10-N11 62°; C9-C10-N11-H26 62°	0.0
2	C1-O2-P3-O4 -49°; O2-P3-O5-C6 -162°; O2-P3-C7-C8 75°; C8-C9-C10-N11 -177°; C9-C10-N11-H26 -166°	0.7
3	C1-O2-P3-O4 -48°; O2-P3-O5-C6 -162°; O2-P3-C7-C8 80°; C8-C9-C10-N11 -58°; C9-C10-N11-H26 161°	2.8
4	C1-O2-P3-O4 -35°; O2-P3-O5-C6 77°; O2-P3-C7-C8 -177°; C8-C9-C10-N11 69°; C9-C10-N11-H26 170°	2.9
5	C1-O2-P3-O4 38°; O2-P3-O5-C6 -74°; O2-P3-C7-C8 -172°; C8-C9-C10-N11 -50°; C9-C10-N11-H26 -179°	5.5